Calculated reaction thermochemistry (gas phase, 298.15 K, from a machine-learned potential, ±0.9 kcal/mol):

reaction	reaction enthalpy (kcal/mol)	ΔG (kcal/mol)
CC(C)(C)c1cc(Br)nc(C(F)(F)F)c1 + ClCl -> CC(C)(CCl)c1cc(Br)nc(C(F)(F)F)c1 + Cl	-27.7	-26.7
CC(C)(C)c1cc(Br)nc(C(F)(F)F)c1 + O[N+](=O)[O-] -> CC(C)(C)c1cc(Br)nc(C(F)(F)F)c1[N+](=O)[O-] + O	-15.2	-13.1
CC(C)(C)c1cc(Br)nc(C(F)(F)F)c1 + ClCl -> CC(C)(C)c1cc(Br)nc(C(F)(F)F)c1Cl + Cl	-19.9	-18.9
CC(C)(C)c1cc(C(=O)O)cc(CN)n1 + C -> CC(C)C + Cc1cc(C(=O)O)cc(CN)n1	4.2	1.2
CC(C)(C)c1cc(C(=O)O)cc(CN)n1 + ClCl -> CC(C)(C)c1cc(C(=O)O)cc(C(N)Cl)n1 + Cl	-34.8	-33.8
CC(C)(C)c1cc(C(=O)O)cc(CN)n1 + C -> CC + CC(C)c1cc(C(=O)O)cc(CN)n1	4.3	2.6
CC(C)(C)c1cc(C(=O)O)cc(CN)n1 + ClCl -> CC(C)(C)c1nc(CN)cc(C(=O)O)c1Cl + Cl	-18.7	-18.1
CC(C)(C)c1cc(C(F)(F)F)cc(S)n1 + C -> CC(C)C + Cc1cc(C(F)(F)F)cc(S)n1	4.2	1.4
CC(C)(C)c1cc(C(F)(F)F)cc(S)n1 + O[N+](=O)[O-] -> CC(C)(C)c1cc(C(F)(F)F)c([N+](=O)[O-])c(S)n1 + O	-19.1	-17.2
CC(C)(C)c1cc(C(F)(F)F)cc(S)n1 + C -> Cc1cc(S)nc(C(C)(C)C)c1 + FC(F)F	3.0	0.5
CC(C)(C)c1cc(C(F)(F)F)cc(S)n1 + ClCl -> CC(C)(CCl)c1cc(C(F)(F)F)cc(S)n1 + Cl	-28.9	-28.0
CC(C)(C)c1cc(C2CC2)cc(F)n1 + ClCl -> CC(C)(C)c1nc(F)cc(C2CC2)c1Cl + Cl	-22.7	-22.1
CC(C)(C)c1cc(C2CC2)cc(F)n1 + C -> CC + CC(C)c1cc(C2CC2)cc(F)n1	4.3	2.6
CC(C)(C)c1cc(C2CC2)cc(F)n1 + ClCl -> CC(C)(C)c1cc(C2CC2)c(Cl)c(F)n1 + Cl	-25.3	-24.9